Computed geometry (isolated molecules, Å, at the energy minimum):

35
C10H21ClN2O
H 1.3931 -0.5038 -2.9031
H -3.6136 -1.1936 1.6283
H -1.5848 2.0103 1.5106
C -1.3100 1.2580 0.7755
C -3.9658 0.8504 2.1940
H 2.7663 -1.5377 -3.2891
C 2.4399 -0.6971 -2.6791
C 0.6581 0.1451 -0.3368
C -1.8394 -0.1196 1.1592
H -3.5030 0.8198 3.1814
C 2.1720 0.0715 -0.4165
H 4.6699 -0.4902 -1.2110
C -1.2893 -1.1784 0.2126
H 4.1214 -1.6374 0.0297
H 3.0243 0.1902 -2.9685
H 0.5784 -1.8678 -0.3219
H -1.7299 -1.0287 -0.7842
H -1.4080 -0.3168 2.1475
H -1.5927 -2.1645 0.5647
C 4.0027 -1.3428 -1.0113
C 0.2064 1.2645 0.5945
O 0.6820 2.5325 0.1994
H 2.5454 -0.1233 0.5907
H -5.0332 0.6783 2.3209
Cl -2.0823 1.8421 -0.7575
H 0.6365 1.0708 1.5804
N 0.1621 -1.1097 0.2041
C -3.3583 -0.1944 1.2685
H -3.7946 -0.1003 0.2726
H 0.2433 0.3601 -1.3343
H -3.8432 1.8559 1.7930
H 2.5784 1.0361 -0.7506
H 4.3131 -2.1735 -1.6434
H 0.1451 2.8197 -0.5465
N 2.6099 -1.0257 -1.2738

Structure: CC[C@H]1CN[C@H](CN(C)C)[C@@H](O)[C@H]1Cl

35
C10H21ClN2O
H 1.8343 1.3533 2.2332
H 1.8989 1.0195 -1.4619
H -0.3530 -3.9916 -2.1856
H -0.7802 2.2862 1.0434
H 1.2512 -1.1615 -0.3165
H -0.3736 4.3863 2.3553
H -0.4515 -2.3998 1.0537
O -0.1359 -0.2417 -2.3037
N -1.0998 -2.4691 -0.9684
H -1.6599 -1.2022 0.5744
C 0.3350 -0.6785 0.0390
H -2.3706 -3.8423 0.0420
C -0.0669 0.3553 -1.0293
H -0.2564 3.6067 0.0329
H -0.2063 0.2691 1.7576
H 0.6847 3.0985 2.9073
H 2.5656 0.5035 0.8854
C 0.0746 2.9292 0.8188
C 0.9758 1.4566 -1.0801
C 1.2398 2.0969 0.2820
H -3.1614 -2.3972 -0.6238
Cl 0.5206 2.6873 -2.3034
C 1.6374 0.9620 1.2363
H 2.0994 2.7642 0.1658
H -0.6681 -1.0471 -2.1797
H -1.0366 0.7923 -0.7507
C -0.7570 -1.7233 0.2422
N 0.6414 -0.0963 1.3385
H 0.8795 -2.9606 -1.4645
H 0.0560 -4.1793 -0.4663
C -2.3823 -3.1361 -0.8003
C 0.4468 3.7360 2.0564
C -0.0716 -3.4541 -1.2822
H 1.3157 4.3646 1.8593
H -2.6255 -3.6866 -1.7069

Structure: CC[C@H]1CN[C@@H](CN(C)C)[C@H](O)[C@H]1Cl